**Conformers (calculated, gas phase, atoms numbered as in the SMILES, hydrogens last, from a machine-learned potential, ±0.4 kJ/mol)**

**C=C[C@@H]([SiH3])O/C=C\C(=C)C**

conformer: shape | energy above the lowest (kJ/mol)
- 1: C1-C2-C3-Si4 107°; C2-C3-O5-C6 67°; C3-O5-C6-C7 -176°; C6-C7-C8-C9 179° | 0.0
- 2: C1-C2-C3-Si4 108°; C2-C3-O5-C6 68°; C3-O5-C6-C7 172°; C6-C7-C8-C9 179° | 0.0
- 3: C1-C2-C3-Si4 -108°; C2-C3-O5-C6 75°; C3-O5-C6-C7 -169°; C6-C7-C8-C9 -3° | 0.8
- 4: C1-C2-C3-Si4 -110°; C2-C3-O5-C6 163°; C3-O5-C6-C7 163°; C6-C7-C8-C9 -180° | 2.4
- 5: C1-C2-C3-Si4 101°; C2-C3-O5-C6 162°; C3-O5-C6-C7 166°; C6-C7-C8-C9 178° | 6.1

**C=C[C@@H]([SiH3])O/C=C/P(C)C**

- 1: C1-C2-C3-Si4 -107°; C2-C3-O5-C6 79°; C3-O5-C6-C7 -4°; C6-C7-P8-C9 129° | 0.0
- 2: C1-C2-C3-Si4 94°; C2-C3-O5-C6 72°; C3-O5-C6-C7 1°; C6-C7-P8-C9 129° | 1.2
- 3: C1-C2-C3-Si4 -108°; C2-C3-O5-C6 75°; C3-O5-C6-C7 -178°; C6-C7-P8-C9 131° | 3.4
- 4: C1-C2-C3-Si4 101°; C2-C3-O5-C6 159°; C3-O5-C6-C7 0°; C6-C7-P8-C9 131° | 5.6
- 5: C1-C2-C3-Si4 109°; C2-C3-O5-C6 70°; C3-O5-C6-C7 177°; C6-C7-P8-C9 -131° | 6.2

**C=C[C@@H]([SiH3])O/C=C\P(C)C**

- 1: C1-C2-C3-Si4 -108°; C2-C3-O5-C6 76°; C3-O5-C6-C7 -177°; C6-C7-P8-C9 63° | 0.0
- 2: C1-C2-C3-Si4 -104°; C2-C3-O5-C6 77°; C3-O5-C6-C7 -1°; C6-C7-P8-C9 -119° | 3.2
- 3: C1-C2-C3-Si4 107°; C2-C3-O5-C6 68°; C3-O5-C6-C7 173°; C6-C7-P8-C9 -60° | 3.9
- 4: C1-C2-C3-Si4 -107°; C2-C3-O5-C6 168°; C3-O5-C6-C7 165°; C6-C7-P8-C9 172° | 6.3

**C=C[C@@H]([SiH3])O/C=C/[S@](C)=O**

- 1: C1-C2-C3-Si4 96°; C2-C3-O5-C6 71°; C3-O5-C6-C7 0°; C6-C7-S8-C9 116° | 0.0
- 2: C1-C2-C3-Si4 98°; C2-C3-O5-C6 72°; C3-O5-C6-C7 0°; C6-C7-S8-C9 -128° | 1.7
- 3: C1-C2-C3-Si4 -108°; C2-C3-O5-C6 75°; C3-O5-C6-C7 -176°; C6-C7-S8-C9 118° | 1.9
- 4: C1-C2-C3-Si4 111°; C2-C3-O5-C6 68°; C3-O5-C6-C7 -173°; C6-C7-S8-C9 118° | 3.9
- 5: C1-C2-C3-Si4 -111°; C2-C3-O5-C6 158°; C3-O5-C6-C7 1°; C6-C7-S8-C9 117° | 4.7

**C=C[C@@H]([SiH3])O/C=C\[S@@](C)=O**

- 1: C1-C2-C3-Si4 -108°; C2-C3-O5-C6 76°; C3-O5-C6-C7 173°; C6-C7-S8-C9 77° | 0.0
- 2: C1-C2-C3-Si4 110°; C2-C3-O5-C6 68°; C3-O5-C6-C7 167°; C6-C7-S8-C9 80° | 2.3
- 3: C1-C2-C3-Si4 -113°; C2-C3-O5-C6 141°; C3-O5-C6-C7 154°; C6-C7-S8-C9 83° | 6.1

**C=C[C@@H]([SiH3])O/C=C/SC**

- 1: C1-C2-C3-Si4 95°; C2-C3-O5-C6 73°; C3-O5-C6-C7 1°; C6-C7-S8-C9 118° | 0.0
- 2: C1-C2-C3-Si4 -111°; C2-C3-O5-C6 159°; C3-O5-C6-C7 0°; C6-C7-S8-C9 -116° | 3.6
- 3: C1-C2-C3-Si4 -111°; C2-C3-O5-C6 158°; C3-O5-C6-C7 2°; C6-C7-S8-C9 114° | 4.3
- 4: C1-C2-C3-Si4 108°; C2-C3-O5-C6 68°; C3-O5-C6-C7 -165°; C6-C7-S8-C9 -117° | 5.0
- 5: C1-C2-C3-Si4 102°; C2-C3-O5-C6 159°; C3-O5-C6-C7 1°; C6-C7-S8-C9 112° | 5.7